Calculated heats of reaction (isolated molecules, 298.15 K, ±0.02 to 0.05 eV):

reaction: type, ΔH (eV)
- COc1ccc([SiH2]Cc2ccc(Cl)cc2)cc1 + O[N+](=O)[O-] → COc1ccc([SiH2]Cc2ccc(Cl)c([N+](=O)[O-])c2)cc1 + O: nitration of the aromatic ring with nitric acid, -1.115
- COc1ccc([SiH2]Cc2ccc(Cl)cc2)cc1 + C → COc1ccc([SiH2]C)cc1 + Cc1ccc(Cl)cc1: exchange of groups with methane, 0.144
- COc1ccc([SiH2]Cc2ccc(Cl)cc2)cc1 + ClCl → COc1ccc([SiH2]Cc2ccc(Cl)c(Cl)c2)cc1 + Cl: chlorination of the aromatic ring, -1.214
- COc1ccc([SiH2]Cc2ccc(Cl)cc2)cc1 + ClCl → COc1ccc([SiH2]Cc2ccc(Cl)cc2Cl)cc1 + Cl: chlorination of the aromatic ring, -1.274
- CP(C)C[SiH2]CO → CP(C)C[SiH2]C=O + [H][H]: loss of hydrogen from the alcohol, 1.021
- CP(C)C[SiH2]CO + ClCl → CP(CCl)C[SiH2]CO + Cl: chlorination of a saturated carbon, -1.136
- CP(C)C[SiH2]CO + ClCl → CP(C)C[SiH2]C(O)Cl + Cl: chlorination of a saturated carbon, -1.494
- CP(C)C[SiH3] + ClCl → CP(C[SiH3])CCl + Cl: chlorination of a saturated carbon, -1.199
- CP(C)C[SiH3] + ClCl → CP(C)C([SiH3])Cl + Cl: chlorination of a saturated carbon, -1.174
- CP(C)[SiH2]CBr + ClCl → CP(CCl)[SiH2]CBr + Cl: chlorination of a saturated carbon, -1.189
- CP(C)[SiH2]CBr + Cl → CP(C)[SiH2]CCl + Br: exchange of bromine for chlorine, 0.141
- CP(C)[SiH2]CBr + ClCl → CP(C)[SiH2]C(Cl)Br + Cl: chlorination of a saturated carbon, -1.078
- CP(C)[SiH2]CBr + N → CP(C)[SiH2]CN + Br: exchange of bromine for amino, 0.326
- CP(C)[SiH2]CCc1ccccc1 + ClCl → CP(C)[SiH2]CCc1ccc(Cl)cc1 + Cl: chlorination of the aromatic ring, -1.273
- CP(C)[SiH2]CCc1ccccc1 + C → CC[SiH2]P(C)C + Cc1ccccc1: exchange of groups with methane, 0.159
- CP(C)[SiH2]CCc1ccccc1 + ClCl → CP(C)[SiH2]C(Cl)Cc1ccccc1 + Cl: chlorination of a saturated carbon, -1.235
- CP(C)[SiH2]CCc1ccccc1 + ClCl → CP(C)[SiH2]CCc1cccc(Cl)c1 + Cl: chlorination of the aromatic ring, -1.293
- CP(C)[SiH2]Cc1ccco1 + O[N+](=O)[O-] → CP(C)[SiH2]Cc1cc([N+](=O)[O-])co1 + O: nitration of the aromatic ring with nitric acid, -1.194
- CP(C)[SiH2]Cc1ccco1 + ClCl → CP(C)[SiH2]C(Cl)c1ccco1 + Cl: chlorination of a saturated carbon, -1.108
- CP(C)[SiH2]Cc1ccco1 + C → C[SiH2]P(C)C + Cc1ccco1: exchange of groups with methane, 0.103
- CP(C)[SiH2]Cc1ccco1 + ClCl → CP(C)[SiH2]Cc1cc(Cl)co1 + Cl: chlorination of the aromatic ring, -1.140
- CS(=O)(=O)C[SiH2]CO + ClCl → CS(=O)(=O)C[SiH2]C(O)Cl + Cl: chlorination of a saturated carbon, -1.460
- CS(=O)(=O)C[SiH2]CO + ClCl → O=S(=O)(CCl)C[SiH2]CO + Cl: chlorination of a saturated carbon, -0.899
- CS(=O)(=O)C[SiH2]CO → CS(=O)(=O)C[SiH2]C=O + [H][H]: loss of hydrogen from the alcohol, 1.118
- CS(=O)(=O)C[SiH2]c1ccccc1 + O[N+](=O)[O-] → CS(=O)(=O)C[SiH2]c1cccc([N+](=O)[O-])c1 + O: nitration of the aromatic ring with nitric acid, -1.300
- CS(=O)(=O)C[SiH2]c1ccccc1 + ClCl → CS(=O)(=O)C(Cl)[SiH2]c1ccccc1 + Cl: chlorination of a saturated carbon, -1.027
- CS(=O)(=O)C[SiH2]c1ccccc1 + ClCl → CS(=O)(=O)C[SiH2]c1cccc(Cl)c1 + Cl: chlorination of the aromatic ring, -1.269
- CS(=O)(=O)C[SiH2]c1ccccc1 + ClCl → CS(=O)(=O)C[SiH2]c1ccc(Cl)cc1 + Cl: chlorination of the aromatic ring, -1.272
- CS(=O)(=O)[SiH2]CB(O)O + ClCl → O=S(=O)(CCl)[SiH2]CB(O)O + Cl: chlorination of a saturated carbon, -1.011
- CS(=O)(=O)[SiH2]CB(O)O + ClCl → CS(=O)(=O)[SiH2]C(Cl)B(O)O + Cl: chlorination of a saturated carbon, -0.926
- CS(=O)(=O)[SiH2]Cc1ccccc1 + ClCl → O=S(=O)(CCl)[SiH2]Cc1ccccc1 + Cl: chlorination of a saturated carbon, -1.038
- CS(=O)(=O)[SiH2]Cc1ccccc1 + O[N+](=O)[O-] → CS(=O)(=O)[SiH2]Cc1cccc([N+](=O)[O-])c1 + O: nitration of the aromatic ring with nitric acid, -1.294
- CS(=O)(=O)[SiH2]Cc1ccccc1 + C → C[SiH2]S(C)(=O)=O + Cc1ccccc1: exchange of groups with methane, 0.125
- CS(=O)(=O)[SiH2]Cc1ccccc1 + ClCl → CS(=O)(=O)[SiH2]Cc1cccc(Cl)c1 + Cl: chlorination of the aromatic ring, -1.268
- CS(=O)C[SiH2]C(C)(C)C + C → CC + CC(C)[SiH2]CS(C)=O: exchange of groups with methane, 0.142
- CS(=O)C[SiH2]C(C)(C)C + ClCl → CS(=O)C[SiH2]C(C)(C)CCl + Cl: chlorination of a saturated carbon, -1.354
- CS(=O)C[SiH2]C(C)(C)C + ClCl → CS(=O)C(Cl)[SiH2]C(C)(C)C + Cl: chlorination of a saturated carbon, -1.108
- CS(=O)[SiH2]CCC(=O)O + ClCl → O=C(O)CC[SiH2]S(=O)CCl + Cl: chlorination of a saturated carbon, -1.079
- CS(=O)[SiH2]CCC(=O)O + C → CCC[SiH2]S(C)=O + O=CO: exchange of groups with methane, 0.477
- CS(=O)[SiH2]CCC(=O)O + CO → COC(=O)CC[SiH2]S(C)=O + O: esterification with methanol, -0.262
- CS(=O)[SiH2]CCC(=O)O → CC[SiH2]S(C)=O + O=C=O: loss of carbon dioxide, -0.220